# Conformers of CC(=O)c1cnccc1F (computed, isolated molecules, atoms numbered as in the SMILES, hydrogens last, from a machine-learned potential, ±0.4 kJ/mol)

{"conformer": "1", "shape": "C1-C2-C4-C5 179°", "relative_energy_kj_per_mol": 0.0}
{"conformer": "2", "shape": "C1-C2-C4-C5 17°", "relative_energy_kj_per_mol": 9.4}